## Conformers (calculated, gas phase, atoms numbered as in the SMILES, hydrogens last, ±0.4 kJ/mol)

### COc1cccc(CS[C@H]2CNC[C@@H](SC)[C@H]3SCCCC[C@H]32)c1

conformer	shape	relative energy (kJ/mol)
1	C1-O2-C3-C4 -179°; C6-C7-C8-S9 -62°; C7-C8-S9-C10 -44°; C8-S9-C10-C11 171°; C13-C14-S15-C16 -176°	0.0
2	C1-O2-C3-C4 179°; C6-C7-C8-S9 -108°; C7-C8-S9-C10 61°; C8-S9-C10-C11 145°; C13-C14-S15-C16 -71°	0.3
3	C1-O2-C3-C4 177°; C6-C7-C8-S9 -122°; C7-C8-S9-C10 63°; C8-S9-C10-C11 93°; C13-C14-S15-C16 -67°	13.2
4	C1-O2-C3-C4 178°; C6-C7-C8-S9 -110°; C7-C8-S9-C10 60°; C8-S9-C10-C11 144°; C13-C14-S15-C16 -164°	15.4
5	C1-O2-C3-C4 179°; C6-C7-C8-S9 -109°; C7-C8-S9-C10 57°; C8-S9-C10-C11 75°; C13-C14-S15-C16 -164°	18.2

### COc1cccc(Cc2ccccc2C(F)F)c1

conformer	shape	relative energy (kJ/mol)
1	C1-O2-C3-C4 180°; C6-C7-C8-C9 -139°; C7-C8-C9-C10 -111°; C13-C14-C15-F16 3°	0.0
2	C1-O2-C3-C4 -180°; C6-C7-C8-C9 46°; C7-C8-C9-C10 -117°; C13-C14-C15-F16 -3°	1.1
3	C1-O2-C3-C4 2°; C6-C7-C8-C9 -137°; C7-C8-C9-C10 -111°; C13-C14-C15-F16 3°	1.4
4	C1-O2-C3-C4 1°; C6-C7-C8-C9 -43°; C7-C8-C9-C10 112°; C13-C14-C15-F16 114°	1.5

### COc1cccc(Cc2ccsn2)c1F

conformer	shape	relative energy (kJ/mol)
1	C1-O2-C3-C4 -1°; C6-C7-C8-C9 -90°; C7-C8-C9-C10 -71°	0.0
2	C1-O2-C3-C4 1°; C6-C7-C8-C9 105°; C7-C8-C9-C10 -26°	3.6
3	C1-O2-C3-C4 0°; C6-C7-C8-C9 107°; C7-C8-C9-C10 -31°	3.7
4	C1-O2-C3-C4 -114°; C6-C7-C8-C9 92°; C7-C8-C9-C10 75°	8.1
5	C1-O2-C3-C4 -138°; C6-C7-C8-C9 -88°; C7-C8-C9-C10 -72°	8.6

### COc1cccc(Cc2cnc(C(F)(F)F)c(P(C)C)c2)c1

conformer	shape	relative energy (kJ/mol)
1	C1-O2-C3-C4 0°; C6-C7-C8-C9 -66°; C7-C8-C9-C10 140°; N11-C12-C13-F14 -131°; C12-C17-P18-C19 -96°	0.0
2	C1-O2-C3-C4 0°; C6-C7-C8-C9 112°; C7-C8-C9-C10 150°; N11-C12-C13-F14 -131°; C12-C17-P18-C19 -94°	0.8
3	C1-O2-C3-C4 -1°; C6-C7-C8-C9 -76°; C7-C8-C9-C10 155°; N11-C12-C13-F14 -84°; C12-C17-P18-C19 -67°	1.0
4	C1-O2-C3-C4 0°; C6-C7-C8-C9 71°; C7-C8-C9-C10 -138°; N11-C12-C13-F14 -2°; C12-C17-P18-C19 -127°	1.4
5	C1-O2-C3-C4 -1°; C6-C7-C8-C9 -109°; C7-C8-C9-C10 -140°; N11-C12-C13-F14 124°; C12-C17-P18-C19 -139°	2.1

### COc1cccc(F)c1[C@H](Cc1nc(C(N)=O)n[nH]1)C(OC)OC

conformer	shape	relative energy (kJ/mol)
1	C1-O2-C3-C4 5°; C7-C9-C10-C11 -93°; C9-C10-C11-C12 -58°; C10-C11-C12-N13 -90°; N13-C14-C15-N16 -6°	0.0
2	C1-O2-C3-C4 -9°; C7-C9-C10-C11 -116°; C9-C10-C11-C12 43°; C10-C11-C12-N13 72°; N13-C14-C15-N16 0°	3.3
3	C1-O2-C3-C4 -56°; C7-C9-C10-C11 -140°; C9-C10-C11-C12 51°; C10-C11-C12-N13 87°; N13-C14-C15-N16 1°	11.2
4	C1-O2-C3-C4 -1°; C7-C9-C10-C11 -109°; C9-C10-C11-C12 171°; C10-C11-C12-N13 114°; N13-C14-C15-N16 172°	14.5
5	C1-O2-C3-C4 2°; C7-C9-C10-C11 65°; C9-C10-C11-C12 170°; C10-C11-C12-N13 127°; N13-C14-C15-N16 0°	16.5

### COc1cccc(F)c1CC(=O)[C@H]1CCC[C@@H]2CCCCN[C@H]21

conformer	shape	relative energy (kJ/mol)
1	C1-O2-C3-C4 14°; C7-C9-C10-C11 -112°; C9-C10-C11-O12 16°; C10-C11-C13-C14 -31°; C11 on C13 axial; C18 on C17 equatorial; N22 on C23 equatorial; hydrogen bond N22-H···O12 2.24 Å	0.0
2	C1-O2-C3-C4 5°; C7-C9-C10-C11 -110°; C9-C10-C11-O12 16°; C10-C11-C13-C14 97°; C11 on C13 axial; C18 on C17 equatorial; N22 on C23 equatorial	5.1
3	C1-O2-C3-C4 2°; C7-C9-C10-C11 -62°; C9-C10-C11-O12 147°; C10-C11-C13-C14 173°	11.3
4	C1-O2-C3-C4 -5°; C7-C9-C10-C11 110°; C9-C10-C11-O12 -22°; C10-C11-C13-C14 -65°	13.5